**Computed bond dissociation enthalpies (gas phase, 298.15 K, from a machine-learned potential, ±0.5 kcal/mol)**

CP(C)CP

bond	radicals formed	bond dissociation enthalpy (kcal/mol)
C-P	methyl radical, [CH3] + C[P]CP	73.6
C-P	C[P]C + [CH2]P	70.1
C-P	[CH2]P(C)C + [PH2]	67.0
C-H	[CH2]P(C)CP + hydrogen atom, [H]	97.5
C-H	CP(C)[CH]P + hydrogen atom, [H]	92.8
P-H	CP(C)C[PH] + hydrogen atom, [H]	80.9

C=CCC(=O)C=CC[N+](=O)[O-]

bond	radicals formed	bond dissociation enthalpy (kcal/mol)
C-C	vinyl radical, [CH]=C + [CH2]C(=O)C=CC[N+](=O)[O-]	93.7
C-C	allyl radical, [CH2]C=C + O=[C]C=CC[N+](=O)[O-]	69.7
C-C	C=CC[C]=O + [CH]=CC[N+](=O)[O-]	95.8
C-C	[CH]=CC(=O)CC=C + [CH2][N+](=O)[O-]	99.5
C-H	[CH]=CCC(=O)C=CC[N+](=O)[O-] + hydrogen atom, [H]	111.6
C-H	C=[C]CC(=O)C=CC[N+](=O)[O-] + hydrogen atom, [H]	108.7
C-H	C=C[CH]C(=O)C=CC[N+](=O)[O-] + hydrogen atom, [H]	79.6
C-H	C=CCC(=O)[C]=CC[N+](=O)[O-] + hydrogen atom, [H]	109.7
C-H	C=CCC(=O)C=[C]C[N+](=O)[O-] + hydrogen atom, [H]	109.8
C-H	C=CCC(=O)C=C[CH][N+](=O)[O-] + hydrogen atom, [H]	82.8
C-N	[CH2]C=CC(=O)CC=C + O=[N+][O-]	41.7